## Computed conformers of CC(C)(C)N([C@H]1O[C@@](Br)(NO)[C@H](NN)CS1)C(F)(F)F (gas phase, atoms numbered as in the SMILES, hydrogens last, ±0.1 kcal/mol)

conformer: shape, ΔE (kcal/mol)
1: C1-C2-N5-C6 -64°; C2-N5-C6-O7 130°; O7-C8-N10-O11 -163°; C8-N10-O11-H32 -62°; C8-C12-N13-N14 172°; N5 on C6 equatorial; Br9 on C8 axial; N10 on C8 equatorial; N13 on C12 equatorial, 0.00
2: C1-C2-N5-C6 61°; C2-N5-C6-O7 105°; O7-C8-N10-O11 -53°; C8-N10-O11-H32 92°; C8-C12-N13-N14 176°, 2.87
3: C1-C2-N5-C6 -59°; C2-N5-C6-O7 100°; O7-C8-N10-O11 173°; C8-N10-O11-H32 112°; C8-C12-N13-N14 163°; N5 on C6 equatorial; Br9 on C8 axial; N10 on C8 equatorial; N13 on C12 equatorial; hydrogen bond N13-H···O11 2.02 Å, 3.08
4: C1-C2-N5-C6 -177°; C2-N5-C6-O7 99°; O7-C8-N10-O11 169°; C8-N10-O11-H32 115°; C8-C12-N13-N14 166°, 4.82
5: C1-C2-N5-C6 94°; C2-N5-C6-O7 -48°; O7-C8-N10-O11 -169°; C8-N10-O11-H32 -134°; C8-C12-N13-N14 -87°; N5 on C6 equatorial; Br9 on C8 axial; N10 on C8 equatorial; N13 on C12 equatorial; hydrogen bond N13-H···O11 2.15 Å, 5.70